Enthalpies of isomers (calculated, gas phase, 298.15 K)

C6H8BrNO2 (±0.8 kJ/mol)

isomer	ΔH relative to the lowest isomer listed (kJ/mol)
CC(=O)N/C=C/C(=O)CBr	24.7
CC(=O)N/C=C\C(=O)CBr	0.0

C5H5F3O2 (±1.9 kJ/mol)

isomer	ΔH relative to the lowest isomer listed (kJ/mol)
C=C[C@H](C=O)OC(F)(F)F	112.7
O=C(O)C/C=C/C(F)(F)F	0.0
CC(=O)/C=C(\O)C(F)(F)F	26.7
O=CCO/C=C/C(F)(F)F	137.9
O=C/C=C/COC(F)(F)F	94.2
O=CC/C=C\OC(F)(F)F	100.6
O=C(/C=C(\O)C(F)F)CF	94.1
FC(F)(F)O/C=C\[C@H]1CO1	195.4
COC(=O)/C=C/C(F)(F)F	44.6
O=C(/C=C(\O)F)CC(F)F	38.2
O=C[C@H](O)/C=C/C(F)(F)F	99.0
O=C(/C=C\O)CC(F)(F)F	24.1